# Computed reaction energies (gas phase, 298.15 K, ±2 kJ/mol)

reaction                               type                              heat of reaction (kJ/mol)  ΔG (kJ/mol)
Fc1nnoc1Br + Cl → Fc1nnoc1Cl + Br      exchange of bromine for chlorine  6                          6
Fc1nsc(Br)n1 + Cl → Fc1nsc(Cl)n1 + Br  exchange of bromine for chlorine  5                          5